Calculated electron affinities of radicals (isolated molecules, 298.15 K, from a machine-learned potential, ±2 kJ/mol):

radical: anion, electron affinity (kJ/mol)
CC(C)c1ccc([NH])o1: CC(C)c1ccc([NH-])o1, 109
CC(C)c1ccc([S])o1: CC(C)c1ccc([S-])o1, 199